A distorted molecule, calculated positions (Å), relaxed positions (Å), forces (eV/Å, ±0.009) and work on the way back, half of force times distance (eV). Atoms in the order of the SMILES, hydrogens last

CS/C=C\C=C\CCl:

atom x y z x0 y0 z0 Fx Fy Fz work
C1 -3.527 1.325 0.007 -3.527 1.325 0.007 0.152 0.046 -0.201 0.000
S2 -2.197 0.182 0.418 -2.197 0.182 0.418 -0.354 -0.384 1.202 0.000
C3 -1.128 0.382 -0.891 -1.179 0.420 -0.980 -4.076 2.290 -3.733 0.314
C4 0.127 0.100 -1.037 0.127 0.100 -1.037 2.784 -0.880 0.569 0.000
C5 0.900 -0.412 0.074 0.900 -0.412 0.074 0.546 -0.162 -0.023 0.000
C6 2.178 -0.805 -0.034 2.178 -0.805 -0.034 -0.059 0.001 0.066 0.000
C7 2.958 -1.330 1.113 2.958 -1.330 1.113 -0.005 -0.016 0.002 0.000
Cl8 4.355 -0.257 1.481 4.355 -0.257 1.481 0.021 0.010 0.009 0.000
H9 -3.955 1.077 -0.961 -3.955 1.077 -0.961 0.012 0.007 -0.014 0.000
H10 -3.173 2.352 0.013 -3.173 2.352 0.013 -0.003 -0.010 -0.005 0.000
H11 -4.290 1.205 0.772 -4.290 1.205 0.772 0.049 -0.050 0.032 0.000
H12 -1.681 0.811 -1.856 -1.681 0.811 -1.856 1.114 -0.896 2.070 0.000
H13 0.639 0.234 -1.982 0.639 0.234 -1.982 -0.183 0.046 0.022 0.000
H14 0.410 -0.470 1.040 0.410 -0.470 1.040 -0.014 0.001 0.005 0.000
H15 2.688 -0.744 -0.989 2.688 -0.744 -0.989 0.003 -0.001 0.001 0.000
H16 3.390 -2.305 0.905 3.390 -2.305 0.905 0.007 -0.002 0.004 0.000
H17 2.356 -1.383 2.015 2.356 -1.383 2.015 0.006 0.002 -0.006 0.000

Sum of the work: 0.314 eV. Energy above the relaxed shape: 0.330 eV